Bond lengths and angles (calculated, gas phase, atoms numbered as in the SMILES, hydrogens last):

N[C@@H](F)C(=O)NCC1CC1:

bond    length (Å)
N1-C2   1.406
C2-F3   1.405
C2-C4   1.532
C4=O5   1.221
C4-N6   1.342
N6-C7   1.452
C7-C8   1.499
C8-C9   1.499
C9-C10  1.504
C10-C8  1.505

angle      value (degrees)
N1-C2-F3   110.8
N1-C2-C4   110.0
F3-C2-C4   108.2
C2-C4-O5   120.4
C2-C4-N6   115.0
O5-C4-N6   124.6
C4-N6-C7   121.8
N6-C7-C8   110.2
C7-C8-C9   118.8
C7-C8-C10  118.5
C9-C8-C10  60.1
C8-C9-C10  60.2
C9-C10-C8  59.7

N[C@@H](F)C(=O)NCC=O:

bond   length (Å)
N1-C2  1.405
C2-F3  1.414
C2-C4  1.526
C4=O5  1.215
C4-N6  1.350
N6-C7  1.434
C7-C8  1.500
C8=O9  1.207

angle     value (degrees)
N1-C2-F3  112.5
N1-C2-C4  110.4
F3-C2-C4  108.2
C2-C4-O5  121.1
C2-C4-N6  115.0
O5-C4-N6  123.8
C4-N6-C7  120.2
N6-C7-C8  110.3
C7-C8-O9  123.4